Geometry and vibrations (calculated, isolated molecules, Å, at the energy minimum)

CN1C[C@H](F)C[C@@H](Cl)[C@@H]1CN, C7H14ClFN2:

25
CN1C[C@H](F)C[C@@H](Cl)[C@@H]1CN C7H14ClFN2
C 1.0794 0.2159 1.8048
C -0.5107 1.5549 -1.4797
H -1.4276 -1.7470 -1.4269
H -1.7268 0.3233 -2.7603
H -0.1197 2.2039 -2.2612
H 1.2918 1.1907 2.2371
H -0.8827 0.8048 1.1542
H 2.1522 -1.0878 0.6642
C 0.5131 1.3681 -0.3789
H 2.9430 0.2973 0.9714
H 0.2089 -2.1863 1.6368
H 1.4531 1.0109 -0.7920
F 0.1783 -0.2895 -2.7855
Cl 0.8646 2.9747 0.3390
H 0.6418 -0.3810 2.6040
N -0.2379 -0.8876 0.0391
C -0.8980 0.2145 -2.0599
C 0.0369 0.3940 0.6976
H -1.4812 -1.6431 1.5986
N 2.3318 -0.3950 1.3809
H -2.2329 -0.4400 -0.5421
H -1.4024 2.0277 -1.0627
C -1.2715 -0.7673 -0.9767
C -0.6181 -1.9317 0.9800
H -0.8853 -2.8244 0.4182

Harmonic vibrations (cm^-1): 57, 101, 114, 140, 199, 230, 246, 270, 306, 334, 386, 404, 416, 425, 445, 517, 622, 737, 803, 842, 852, 879, 886, 924, 962, 998, 1030, 1062, 1089, 1111, 1132, 1157, 1162, 1172, 1188, 1238, 1250, 1277, 1302, 1320, 1342, 1364, 1378, 1390, 1398, 1403, 1412, 1426, 1464, 1482, 1492, 1501, 1512, 1531, 1672, 2905, 2915, 2952, 3052, 3070, 3074, 3090, 3094, 3110, 3123, 3123, 3141, 3501, 3590
Zero-point energy: 135.9 kcal/mol
Entropy at 298.15 K (vibrations below 60 cm^-1 counted as 60): 435.5 J/(mol K)
Rotational constants (GHz): 1.053, 0.888, 0.588

CN1C[C@](N)(P(C)C)[C@H](Br)O1, C6H14BrN2OP:

25
CN1C[C@](N)(P(C)C)[C@H](Br)O1 C6H14BrN2OP
C -1.0826 1.9819 -1.8441
H -0.0915 2.1323 -2.2746
H 1.0231 -0.0965 1.7833
N 0.8099 -1.9524 0.8448
H -1.6376 2.9145 -1.9404
C 0.2841 -0.6229 1.1833
Br -2.4463 -1.4483 -0.5693
C 0.1671 2.7625 0.5421
H 0.7513 -2.7925 2.7196
H -0.6717 -0.6813 1.7136
C 0.0916 0.0321 -0.1760
H 1.0863 2.7768 -0.0390
C -0.4897 -1.1820 -0.9158
H 1.3388 0.6040 -1.7011
H -1.6194 1.2200 -2.4091
H -0.4361 -1.1284 -1.9981
H -0.7707 -2.9952 1.8093
H 0.4086 2.5562 1.5844
P -1.0388 1.5191 -0.0648
H 2.0017 -0.4762 -0.6692
N 1.4074 0.3442 -0.7258
C 0.3205 -2.9895 1.7386
H 0.6732 -3.9550 1.3882
O 0.2371 -2.2619 -0.4815
H -0.3163 3.7387 0.5017

Harmonic vibrations (cm^-1): 37, 63, 94, 115, 161, 189, 213, 222, 250, 261, 269, 288, 303, 319, 341, 369, 439, 448, 483, 662, 688, 698, 729, 756, 826, 837, 857, 872, 914, 955, 967, 971, 998, 1074, 1089, 1123, 1151, 1180, 1218, 1237, 1258, 1290, 1314, 1320, 1330, 1377, 1443, 1462, 1467, 1481, 1483, 1485, 1500, 1514, 1651, 3016, 3021, 3026, 3037, 3108, 3112, 3120, 3123, 3125, 3140, 3141, 3149, 3484, 3576
Zero-point energy: 129.0 kcal/mol
Entropy at 298.15 K (vibrations below 60 cm^-1 counted as 60): 482.9 J/(mol K)
Rotational constants (GHz): 0.870, 0.629, 0.442

CN1C[C@H](NN)C[C@]1(F)[C@](C)(F)C(N)=O, C8H16F2N4O:

31
CN1C[C@H](NN)C[C@]1(F)[C@](C)(F)C(N)=O C8H16F2N4O
F -0.3251 2.7804 -0.2583
H -0.4133 3.3383 3.2446
H -2.7744 2.0310 -0.1160
C 0.9657 1.0310 -2.1464
H 0.6203 -4.6067 -0.1739
O -1.4702 1.1542 2.6234
H -0.4079 -4.3301 -1.4191
H -0.8702 -0.9070 1.2189
N 0.3088 -3.9116 -0.8446
C -0.9052 1.9331 1.8782
F 1.5419 1.1999 0.6664
H -2.4753 0.3482 0.3253
C 0.3533 0.5556 0.1984
N -0.3984 3.1183 2.2662
H -1.9401 0.9429 -1.2557
C 0.7909 -1.8363 0.1753
N 0.5143 0.0976 -1.1278
H 0.6739 -0.5847 1.9875
C -0.7481 1.6110 0.3864
H 1.0542 0.4830 -3.0825
H 1.1782 -1.7208 -1.9580
H 0.1356 3.6752 1.6274
C 1.3162 -1.1216 -1.0607
H 0.2478 1.8327 -2.2830
H 1.6070 -2.3428 0.7009
H 1.9393 1.4677 -1.9036
H -0.7474 -3.0616 0.6542
C -2.0739 1.2035 -0.2098
C 0.1830 -0.7149 1.0278
N -0.2633 -2.7777 -0.1910
H 2.3827 -0.8880 -0.9507

Harmonic vibrations (cm^-1): 21, 42, 71, 101, 142, 152, 183, 189, 204, 235, 251, 261, 272, 287, 308, 313, 340, 349, 384, 417, 429, 505, 525, 553, 574, 604, 643, 674, 757, 780, 788, 828, 864, 890, 931, 958, 965, 1011, 1040, 1078, 1096, 1106, 1128, 1138, 1150, 1171, 1178, 1197, 1214, 1250, 1266, 1283, 1314, 1324, 1328, 1362, 1393, 1408, 1416, 1417, 1463, 1469, 1490, 1496, 1501, 1504, 1519, 1525, 1618, 1670, 1766, 2985, 3008, 3013, 3066, 3099, 3102, 3115, 3150, 3153, 3157, 3170, 3451, 3470, 3586, 3613, 3754
Zero-point energy: 162.9 kcal/mol
Entropy at 298.15 K (vibrations below 60 cm^-1 counted as 60): 522.3 J/(mol K)
Rotational constants (GHz): 1.015, 0.430, 0.373